## Reaction thermochemistry (calculated, isolated molecules, 298.15 K, ±0.03 eV)

reaction: heat of reaction (eV)
- CC(=O)Oc1cscc1-c1ccccc1 + ClCl (chlorine) → CC(=O)Oc1c(-c2ccccc2)csc1Cl + Cl (hydrogen chloride): -1.077
- CC(=O)Oc1cscc1-c1ccccc1 + O (water) → CC(=O)O (acetic acid) + Oc1cscc1-c1ccccc1: -0.054
- CC(=O)Oc1cscc1C(=O)O + CO (methanol) → COC(=O)c1cscc1OC(C)=O + O (water): -0.219
- CC(=O)Oc1cscc1C(=O)O + ClCl (chlorine) → CC(=O)Oc1csc(Cl)c1C(=O)O + Cl (hydrogen chloride): -0.912
- CC(=O)Oc1cscc1C=O + CN (methylamine) → CN=Cc1cscc1OC(C)=O + O (water): -0.243
- CC(=O)Oc1cscc1C=O + O (water) → CC(=O)O (acetic acid) + O=Cc1cscc1O: -0.276
- CC(=O)Oc1cscc1CN + ClCl (chlorine) → CC(=O)Oc1csc(Cl)c1CN + Cl (hydrogen chloride): -1.152
- CC(=O)Oc1cscc1CN + O (water) → CC(=O)O (acetic acid) + NCc1cscc1O: -0.219
- CC(=O)Oc1cscc1Cc1ccccc1 + ClCl (chlorine) → CC(=O)Oc1cscc1C(Cl)c1ccccc1 + Cl (hydrogen chloride): -1.226
- CC(=O)Oc1cscc1Cc1ccccc1 + ClCl (chlorine) → O=C(CCl)Oc1cscc1Cc1ccccc1 + Cl (hydrogen chloride): -1.034
- CC(=O)Oc1cscc1Cl + ClCl (chlorine) → O=C(CCl)Oc1cscc1Cl + Cl (hydrogen chloride): -0.974
- CC(=O)Oc1cscc1Cl + O (water) → CC(=O)O (acetic acid) + Oc1cscc1Cl: -0.125
- CC(=O)Oc1cscc1F + ClCl (chlorine) → CC(=O)Oc1csc(Cl)c1F + Cl (hydrogen chloride): -1.016
- CC(=O)Oc1cscc1F + O (water) → CC(=O)O (acetic acid) + Oc1cscc1F: -0.094
- CC(=O)Oc1cscc1N(C)C + ClCl (chlorine) → CN(C)c1cscc1OC(=O)CCl + Cl (hydrogen chloride): -0.992
- CC(=O)Oc1cscc1N(C)C + ClCl (chlorine) → CC(=O)Oc1csc(Cl)c1N(C)C + Cl (hydrogen chloride): -1.034